Bond dissociation enthalpy by substituent, calculated (gas phase, 298.15 K, machine-learned potential, ±2 kJ/mol)

substituent	molecule	product	bond dissociation enthalpy (kJ/mol)
methoxycarbonyl	COC(=O)CNC(=O)CO[N+](=O)[O-]	COC(=O)CN[C]=O + [CH2]O[N+](=O)[O-]	360
carboxy	O=C(O)CNC(=O)CO[N+](=O)[O-]	O=[C]NCC(=O)O + [CH2]O[N+](=O)[O-]	360
amino	NCNC(=O)CO[N+](=O)[O-]	NCN[C]=O + [CH2]O[N+](=O)[O-]	361
bromo	O=C(CO[N+](=O)[O-])NCBr	O=[C]NCBr + [CH2]O[N+](=O)[O-]	361
H	CNC(=O)CO[N+](=O)[O-]	CN[C]=O + [CH2]O[N+](=O)[O-]	362
ethyl	CCCNC(=O)CO[N+](=O)[O-]	CCCN[C]=O + [CH2]O[N+](=O)[O-]	363
aminomethyl	NCCNC(=O)CO[N+](=O)[O-]	NCCN[C]=O + [CH2]O[N+](=O)[O-]	363
phenyl	O=C(CO[N+](=O)[O-])NCc1ccccc1	O=[C]NCc1ccccc1 + [CH2]O[N+](=O)[O-]	364